Bond lengths and angles (computed, gas phase, atoms numbered as in the SMILES, hydrogens last)

C=C/C(CCl)=N\C:

bond: length (Å)
C1=C2: 1.337
C2-C3: 1.470
C3-C4: 1.503
C4-Cl5: 1.792
C3=N6: 1.279
N6-C7: 1.456

angle: value (degrees)
C1-C2-C3: 124.5
C2-C3-C4: 119.2
C2-C3-N6: 125.4
C4-C3-N6: 115.4
C3-C4-Cl5: 111.3
C3-N6-C7: 119.3

OC[C@@H](O)c1ccc(C(F)(F)F)cc1:

bond: length (Å)
O1-C2: 1.409
C2-C3: 1.519
C3-O4: 1.424
C3-C5: 1.506
C5:C6: 1.393
C6:C7: 1.389
C7:C8: 1.389
C8-C9: 1.499
C9-F10: 1.342
C9-F11: 1.336
C9-F12: 1.338
C8:C13: 1.391
C13:C14: 1.387
C14:C5: 1.395

angle: value (degrees)
O1-C2-C3: 111.5
C2-C3-O4: 104.9
C2-C3-C5: 110.8
O4-C3-C5: 112.7
C3-C5-C6: 120.2
C3-C5-C14: 120.5
C6-C5-C14: 119.3
C5-C6-C7: 120.7
C6-C7-C8: 119.5
C7-C8-C9: 120.2
C7-C8-C13: 120.4
C9-C8-C13: 119.3
C8-C9-F10: 111.6
C8-C9-F11: 112.1

O/N=C/[C@@H]1C[C@H](C(F)F)Cc2ncoc21:

bond: length (Å)
O1-N2: 1.399
N2=C3: 1.272
C3-C4: 1.496
C4-C5: 1.541
C5-C6: 1.533
C6-C7: 1.509
C7-F8: 1.362
C7-F9: 1.360
C6-C10: 1.535
C10-C11: 1.487
C11:N12: 1.392
N12:C13: 1.290
C13:O14: 1.355
O14:C15: 1.368
C15-C4: 1.486
C15:C11: 1.348

angle: value (degrees)
O1-N2-C3: 110.8
N2-C3-C4: 118.8
C3-C4-C5: 110.6
C3-C4-C15: 112.4
C5-C4-C15: 106.2
C4-C5-C6: 112.1
C5-C6-C7: 111.2
C5-C6-C10: 112.1
C7-C6-C10: 110.1
C6-C7-F8: 110.6
C6-C7-F9: 110.5
F8-C7-F9: 106.8
C6-C10-C11: 107.9
C10-C11-N12: 127.0

O/N=C\[C@@H]1C[C@@H](C(F)F)Cc2ncoc21:

bond: length (Å)
O1-N2: 1.403
N2=C3: 1.276
C3-C4: 1.506
C4-C5: 1.545
C5-C6: 1.534
C6-C7: 1.508
C7-F8: 1.362
C7-F9: 1.360
C6-C10: 1.535
C10-C11: 1.487
C11:N12: 1.394
N12:C13: 1.289
C13:O14: 1.356
O14:C15: 1.369
C15-C4: 1.481
C15:C11: 1.347

angle: value (degrees)
O1-N2-C3: 111.0
N2-C3-C4: 125.6
C3-C4-C5: 111.7
C3-C4-C15: 111.9
C5-C4-C15: 106.1
C4-C5-C6: 112.1
C5-C6-C7: 109.8
C5-C6-C10: 112.2
C7-C6-C10: 111.5
C6-C7-F8: 110.7
C6-C7-F9: 110.4
F8-C7-F9: 106.8
C6-C10-C11: 108.0
C10-C11-N12: 126.9

CN(C)[C@@H]1NC(=O)[C@H]1N(C)C:

bond: length (Å)
C1-N2: 1.454
N2-C3: 1.455
N2-C4: 1.430
C4-N5: 1.487
N5-C6: 1.369
C6=O7: 1.203
C6-C8: 1.542
C8-N9: 1.442
N9-C10: 1.455
N9-C11: 1.457
C8-C4: 1.548

angle: value (degrees)
C1-N2-C3: 110.2
C1-N2-C4: 111.3
C3-N2-C4: 114.5
N2-C4-N5: 118.4
N2-C4-C8: 119.2
N5-C4-C8: 87.2
C4-N5-C6: 94.7
N5-C6-O7: 132.6
N5-C6-C8: 91.8
O7-C6-C8: 135.7
C6-C8-N9: 114.6
C6-C8-C4: 85.7
N9-C8-C4: 114.6
C8-N9-C10: 109.8

COC(=O)C[C@@](O)(OC)[C@@H]1CO1:

bond: length (Å)
C1-O2: 1.435
O2-C3: 1.331
C3=O4: 1.212
C3-C5: 1.503
C5-C6: 1.527
C6-O7: 1.390
C6-O8: 1.414
O8-C9: 1.420
C6-C10: 1.516
C10-C11: 1.460
C11-O12: 1.433
O12-C10: 1.422

angle: value (degrees)
C1-O2-C3: 114.6
O2-C3-O4: 123.1
O2-C3-C5: 112.5
O4-C3-C5: 124.3
C3-C5-C6: 111.2
C5-C6-O7: 112.1
C5-C6-O8: 104.8
C5-C6-C10: 109.1
O7-C6-O8: 112.4
O7-C6-C10: 108.7
O8-C6-C10: 109.7
C6-O8-C9: 114.2
C6-C10-C11: 122.4
C6-C10-O12: 115.8